Computed positions (Å), displacements from the relaxed shape (Å), forces (eV/Å, ±0.009) and work on the way back, half of force times distance (eV), a distorted molecule. Atoms in the order of the SMILES, hydrogens last

## Cc1ccc(/C=C(\S)C2CC2)cc1

atom x y z dx dy dz Fx Fy Fz work
C1 -4.404 0.689 -1.893 0.000 0.000 0.000 0.030 -0.481 0.257 0.000
C2 -3.012 0.384 -1.419 0.000 0.000 0.000 -0.024 6.175 -3.346 0.000
C3 -2.498 -0.583 -0.778 0.241 0.211 -0.058 -11.493 -9.323 2.400 2.438
C4 -1.459 -1.075 -0.273 0.000 0.000 0.000 7.287 -0.348 1.852 0.000
C5 -0.399 -0.183 -0.490 0.000 0.000 0.000 1.558 -0.036 0.383 0.000
C6 0.921 -0.535 0.039 0.000 0.000 0.000 0.106 0.149 -0.053 0.000
C7 1.907 0.270 0.469 0.000 0.000 0.000 0.049 0.017 0.025 0.000
S8 1.804 2.034 0.424 0.000 0.000 0.000 0.004 -0.013 0.006 0.000
C9 3.183 -0.257 1.022 0.000 0.000 0.000 0.028 0.003 0.006 0.000
C10 3.391 -0.260 2.516 0.000 0.000 0.000 -0.013 -0.010 -0.005 0.000
C11 3.236 -1.556 1.766 0.000 0.000 0.000 0.006 0.005 0.011 0.000
C12 -0.668 0.981 -1.212 0.000 0.000 0.000 0.105 0.119 -0.023 0.000
C13 -1.955 1.255 -1.665 0.000 0.000 0.000 0.166 1.498 -0.784 0.000
H14 -5.094 0.762 -1.053 0.000 0.000 0.000 0.018 -0.046 0.028 0.000
H15 -4.774 -0.095 -2.553 0.000 0.000 0.000 0.026 -0.035 0.039 0.000
H16 -4.434 1.631 -2.437 0.000 0.000 0.000 0.127 -0.031 0.041 0.000
H17 -3.539 -1.497 -0.525 0.000 0.000 0.000 2.451 2.192 -0.618 0.000
H18 -1.269 -1.994 0.266 0.000 0.000 0.000 -0.546 0.061 -0.156 0.000
H19 1.113 -1.598 0.130 0.000 0.000 0.000 -0.007 -0.019 0.000 0.000
H20 2.805 2.222 1.291 0.000 0.000 0.000 -0.009 -0.003 -0.008 0.000
H21 4.058 -0.005 0.435 0.000 0.000 0.000 -0.027 -0.005 0.007 0.000
H22 2.554 0.057 3.122 0.000 0.000 0.000 0.009 -0.003 -0.006 0.000
H23 4.366 0.002 2.897 0.000 0.000 0.000 0.004 0.001 -0.001 0.000
H24 2.312 -2.095 1.909 0.000 0.000 0.000 0.000 0.003 -0.001 0.000
H25 4.109 -2.174 1.630 0.000 0.000 0.000 -0.002 0.004 -0.001 0.000
H26 0.128 1.669 -1.455 0.000 0.000 0.000 -0.009 -0.013 -0.002 0.000
H27 -2.136 2.164 -2.225 0.000 0.000 0.000 0.158 0.141 -0.051 0.000

Sum of the work: 2.438 eV. Energy above the relaxed shape: 2.852 eV